## Bonds broken and formed (calculated, isolated molecules, 298.15 K, bond dissociation enthalpies in kJ/mol, from a machine-learned potential, ±2 kJ/mol)

CC(=O)c1ccns1 + Cl → CCl + O=Cc1ccns1; broken C-C in CC(=O)c1ccns1 360.2, Cl-H in Cl 431.1; formed C-Cl in CCl 349.7, C-H in O=Cc1ccns1 379.1; ΔH 791.3 - 728.8 = 62.5 kJ/mol